Reaction enthalpies from bond strengths (calculated, isolated molecules, 298.15 K, bond dissociation enthalpies in kcal/mol, machine-learned potential, ±0.5 kcal/mol)

OCCc1cc(-c2ccco2)on1 + OO (hydrogen peroxide) → OCc1cc(-c2ccco2)on1 + OCO: ΔH -52.6 kcal/mol
  broken: C-C in OCCc1cc(-c2ccco2)on1 80.0, O-O in OO (hydrogen peroxide) 50.1
  formed: C-O in OCc1cc(-c2ccco2)on1 84.0, C-O in OCO 98.7

C=C=CCC1CC1 + [H][H] (hydrogen) → C1CC1 (cyclopropane) + C=C=CC: ΔH -7.9 kcal/mol
  broken: C-C in C=C=CCC1CC1 85.7, H-H in [H][H] (hydrogen) 104.1
  formed: C-H in C1CC1 (cyclopropane) 108.7, C-H in C=C=CC 89.0